## Bonds broken and formed (calculated, gas phase, 298.15 K, bond dissociation enthalpies in kJ/mol, from a machine-learned potential, ±2 kJ/mol)

CC(=O)Oc1cc(C)[nH]n1 + hydrogen bromide, Br -> Cc1cc(Br)n[nH]1 + acetic acid, CC(=O)O: ΔH -12.4 kJ/mol
  broken: C-O in CC(=O)Oc1cc(C)[nH]n1 434.9, Br-H in hydrogen bromide, Br 364.7
  formed: C-Br in Cc1cc(Br)n[nH]1 354.7, O-H in acetic acid, CC(=O)O 457.3